Relaxed molecules, calculated positions (Å). Atoms in no particular order

H1: at (0.83, -2.23, -0.96)
C2: at (-1.89, -1.87, 0.02)
H3: at (1.70, 0.88, -1.05)
H4: at (-0.19, -2.64, -2.36)
H5: at (0.90, -1.26, -2.46)
H6: at (-2.39, -2.67, -0.52)
H7: at (1.28, 1.73, 3.33)
O8: at (0.61, -0.46, 0.88)
C9: at (0.25, -1.82, -1.79)
C10: at (0.43, 2.51, -1.18)
H11: at (0.34, 2.15, 1.79)
P12: at (-1.11, -0.74, -1.20)
H13: at (-0.91, 0.90, 0.55)
C14: at (0.73, 1.27, -0.78)
H15: at (1.60, -0.55, 2.62)
H16: at (-1.16, -2.28, 0.71)
Br17: at (-1.21, 3.35, -0.78)
C18: at (0.87, 1.42, 2.38)
H19: at (1.10, 3.13, -1.75)
H20: at (-2.65, -1.32, 0.58)
C21: at (-0.16, 0.34, -0.02)
C22: at (1.05, 0.15, 2.01)

SMILES: C=CO[C@@H](/C=C\Br)P(C)C


H1: at (-4.14, -0.70, -3.11)
C2: at (0.84, -0.24, -0.55)
C3: at (2.61, 2.45, 1.47)
H4: at (-1.82, -1.93, -2.74)
O5: at (2.37, 2.55, 5.01)
C6: at (0.94, 0.27, 1.93)
H7: at (-5.08, -0.42, -1.63)
C8: at (-1.46, 0.08, -0.31)
C9: at (1.80, -1.36, -0.79)
C10: at (-2.70, -0.19, -0.75)
H11: at (-3.42, 0.61, -0.61)
H12: at (-2.93, -3.20, -2.16)
C13: at (1.40, 1.01, 3.00)
H14: at (1.13, 0.77, 4.02)
C15: at (2.14, 1.70, 0.41)
N16: at (-3.25, -1.35, -1.28)
O17: at (3.45, 3.83, 3.64)
H18: at (-1.26, 1.04, 0.15)
O19: at (-0.43, -0.83, -0.30)
H20: at (3.23, -2.28, -2.03)
H21: at (2.45, -0.74, -2.70)
C22: at (-4.41, -1.11, -2.12)
H23: at (2.42, 1.96, -0.60)
H24: at (0.27, -0.57, 2.09)
C25: at (1.30, 0.60, 0.63)
C26: at (-2.34, -2.33, -1.86)
C27: at (2.53, -1.47, -1.90)
H28: at (3.26, 3.30, 1.32)
H29: at (1.88, -2.09, 0.00)
N30: at (2.72, 2.89, 3.88)
H31: at (-4.94, -2.05, -2.28)
C32: at (2.23, 2.09, 2.75)
H33: at (0.78, 0.39, -1.44)
H34: at (-1.60, -2.63, -1.13)

SMILES: C=C[C@@H](O/C=C\N(C)C)c1ccc([N+](=O)[O-])cc1